# Electron affinities of radicals (calculated, isolated molecules, 298.15 K, ±0.5 kcal/mol)

{"radical": "[CH2]C(=O)CC(O)CS(C)(=O)=O", "anion": "[CH2-]C(=O)CC(O)CS(C)(=O)=O", "electron_affinity_kcal_per_mol": 64.2}
{"radical": "CC(=O)[CH]C(O)CS(C)(=O)=O", "anion": "CC(=O)[CH-]C(O)CS(C)(=O)=O", "electron_affinity_kcal_per_mol": 61.7}
{"radical": "CC(=O)CC([O])CS(C)(=O)=O", "anion": "CC(=O)CC([O-])CS(C)(=O)=O", "electron_affinity_kcal_per_mol": 73.2}
{"radical": "CC(=O)CC(O)[CH]S(C)(=O)=O", "anion": "CC(=O)CC(O)[CH-]S(C)(=O)=O", "electron_affinity_kcal_per_mol": 59.2}
{"radical": "[CH2]S(=O)(=O)CC(O)CC(C)=O", "anion": "[CH2-]S(=O)(=O)CC(O)CC(C)=O", "electron_affinity_kcal_per_mol": 61.6}
{"radical": "CC(C)OC(=O)[CH]N(C)C", "anion": "CC(C)OC(=O)[CH-]N(C)C", "electron_affinity_kcal_per_mol": 25.9}
{"radical": "[O]Cc1cc[nH]n1", "anion": "[O-]Cc1cc[nH]n1", "electron_affinity_kcal_per_mol": 44.1}
{"radical": "OCC1=N[N]C=C1", "anion": "OCc1cc[n-]n1", "electron_affinity_kcal_per_mol": 73.5}